**Conformers (computed, isolated molecules, atoms numbered as in the SMILES, hydrogens last, ±0.4 kJ/mol)**

C=CCC(=O)/C=C/[C@H](O)C(=C)C:

conformer: shape | ΔE (kJ/mol)
1: C1-C2-C3-C4 -129°; C2-C3-C4-O5 -5°; C3-C4-C6-C7 -179°; C6-C7-C8-O9 3°; C7-C8-O9-H21 -178° | 0.0
2: C1-C2-C3-C4 -113°; C2-C3-C4-O5 -106°; C3-C4-C6-C7 -178°; C6-C7-C8-O9 6°; C7-C8-O9-H21 -177° | 0.1
3: C1-C2-C3-C4 -113°; C2-C3-C4-O5 -103°; C3-C4-C6-C7 -175°; C6-C7-C8-O9 7°; C7-C8-O9-H21 -178° | 0.3
4: C1-C2-C3-C4 -130°; C2-C3-C4-O5 -4°; C3-C4-C6-C7 2°; C6-C7-C8-O9 5°; C7-C8-O9-H21 -180° | 2.0
5: C1-C2-C3-C4 -124°; C2-C3-C4-O5 -94°; C3-C4-C6-C7 -2°; C6-C7-C8-O9 2°; C7-C8-O9-H21 179° | 2.2

C=CCC(=O)/C=C\[C@H](O)C(=C)C:

1: C1-C2-C3-C4 -128°; C2-C3-C4-O5 -7°; C3-C4-C6-C7 -159°; C6-C7-C8-O9 -74°; C7-C8-O9-H21 71°; hydrogen bond O9-H···O5 2.00 Å | 0.0
2: C1-C2-C3-C4 126°; C2-C3-C4-O5 2°; C3-C4-C6-C7 -162°; C6-C7-C8-O9 -71°; C7-C8-O9-H21 70°; hydrogen bond O9-H···O5 1.96 Å | 0.0
3: C1-C2-C3-C4 -118°; C2-C3-C4-O5 -112°; C3-C4-C6-C7 -173°; C6-C7-C8-O9 28°; C7-C8-O9-H21 -47°; hydrogen bond O9-H···O5 1.75 Å | 2.2
4: C1-C2-C3-C4 -117°; C2-C3-C4-O5 -102°; C3-C4-C6-C7 167°; C6-C7-C8-O9 49°; C7-C8-O9-H21 -57°; hydrogen bond O9-H···O5 1.78 Å | 4.4
5: C1-C2-C3-C4 128°; C2-C3-C4-O5 7°; C3-C4-C6-C7 171°; C6-C7-C8-O9 -149°; C7-C8-O9-H21 179° | 5.1

O=[N+]([O-])[C@H](Nc1ccccc1)c1nnco1:

1: O1-N2-C4-N5 -146°; N2-C4-N5-C6 62°; C4-N5-C6-C7 -170°; N2-C4-C12-N13 107° | 0.0
2: O1-N2-C4-N5 36°; N2-C4-N5-C6 64°; C4-N5-C6-C7 -169°; N2-C4-C12-N13 -102° | 4.5
3: O1-N2-C4-N5 -145°; N2-C4-N5-C6 -179°; C4-N5-C6-C7 -21°; N2-C4-C12-N13 -107° | 17.0

CS[C@](F)(Cc1cnc(NOC#N)cn1)c1cc[nH]c1:

1: C1-S2-C3-F4 -63°; S2-C3-C5-C6 -175°; C3-C5-C6-C7 -77°; N8-C9-N10-O11 -136°; C9-N10-O11-C12 -120° | 0.0
2: C1-S2-C3-F4 -62°; S2-C3-C5-C6 -176°; C3-C5-C6-C7 -77°; N8-C9-N10-O11 132°; C9-N10-O11-C12 119° | 0.1
3: C1-S2-C3-F4 67°; S2-C3-C5-C6 -62°; C3-C5-C6-C7 -85°; N8-C9-N10-O11 139°; C9-N10-O11-C12 120° | 2.4
4: C1-S2-C3-F4 67°; S2-C3-C5-C6 -62°; C3-C5-C6-C7 -85°; N8-C9-N10-O11 -133°; C9-N10-O11-C12 -123° | 2.5
5: C1-S2-C3-F4 -164°; S2-C3-C5-C6 176°; C3-C5-C6-C7 -65°; N8-C9-N10-O11 -135°; C9-N10-O11-C12 -120° | 9.1